## Reaction enthalpies from bond strengths (calculated, isolated molecules, 298.15 K, bond dissociation enthalpies in kJ/mol, ±2 kJ/mol)

ClCC1C=CCCC1 + chloromethane, CCl -> CC1=CC(CCl)CCC1 + hydrogen chloride, Cl: ΔH -47.7 kJ/mol
  broken: C-H in ClCC1C=CCCC1 456.8, C-Cl in chloromethane, CCl 349.7
  formed: C-C in CC1=CC(CCl)CCC1 423.1, H-Cl in hydrogen chloride, Cl 431.1

ClCC1CC=CCC1 + chloromethane, CCl -> methane, C + ClC(Cl)C1CC=CCC1: ΔH -13.5 kJ/mol
  broken: H-C in ClCC1CC=CCC1 408.7, C-Cl in chloromethane, CCl 349.7
  formed: H-C in methane, C 438.0, C-Cl in ClC(Cl)C1CC=CCC1 333.9